**Electron affinities of radicals, computed (gas phase, 298.15 K, ±1.9 kJ/mol)**

radical: anion; electron affinity (kJ/mol)
CCC#CC[S]: CCC#CC[S-]; 209
N#C[C]1CCC(CN)C1: N#C[C-]1CCC(CN)C1; 119
N#CC1CCC(C[NH])C1: N#CC1CCC(C[NH-])C1; 129
[NH]CC=NN: [NH-]CC=NN; 132
[NH]N=CCN: [NH-]N=CCN; 137
[NH]CC(=O)OCO: [NH-]CC(=O)OCO; 126
N[CH]C(=O)OCO: N[CH-]C(=O)OCO; 131
CC=CC(=O)[CH]C(C)C: CC=CC(=O)[CH-]C(C)C; 181
[CH2]C(=O)NCC=C=O: [CH2-]C(=O)NCC=C=O; 174
CC(=O)[N]CC=C=O: CC(=O)[N-]CC=C=O; 288
[CH2]S(=O)(=O)C1C=CC1: [CH2-]S(=O)(=O)C1C=CC1; 220
CS(=O)(=O)[C]1C=CC1: CS(=O)(=O)[C-]1C=CC1; 178